Conformers, calculated (isolated molecules, atoms numbered as in the SMILES, hydrogens last, ±0.1 kcal/mol):

**CS(=O)(=O)/C(O)=C\C(=O)CCF**

conformer	shape	relative energy (kcal/mol)
1	C1-S2-C5-O6 -111°; S2-C5-O6-H16 -2°; C5-C7-C8-O9 -22°; C7-C8-C10-C11 156°; C8-C10-C11-F12 -71°; hydrogen bond O6-H···O3 1.86 Å	0.00
2	C1-S2-C5-O6 -111°; S2-C5-O6-H16 -3°; C5-C7-C8-O9 -24°; C7-C8-C10-C11 180°; C8-C10-C11-F12 -180°; hydrogen bond O6-H···O3 1.87 Å	0.02
3	C1-S2-C5-O6 -109°; S2-C5-O6-H16 -4°; C5-C7-C8-O9 -27°; C7-C8-C10-C11 103°; C8-C10-C11-F12 -65°; hydrogen bond O6-H···O4 1.88 Å	0.37
4	C1-S2-C5-O6 107°; S2-C5-O6-H16 6°; C5-C7-C8-O9 30°; C7-C8-C10-C11 63°; C8-C10-C11-F12 -75°; hydrogen bond O6-H···O3 1.89 Å	0.94
5	C1-S2-C5-O6 -101°; S2-C5-O6-H16 -10°; C5-C7-C8-O9 -56°; C7-C8-C10-C11 24°; C8-C10-C11-F12 59°; hydrogen bond O6-H···O4 1.97 Å	1.04

**O=C(CB(O)O)Cc1ccc([N+](=O)[O-])cc1**

conformer	shape	relative energy (kcal/mol)
1	O1-C2-C3-B4 49°; C2-C3-B4-O5 -32°; C3-B4-O5-H19 2°; C3-B4-O6-H20 178°; O1-C2-C7-C8 -108°; hydrogen bond O5-H···O1 1.99 Å	0.00
2	O1-C2-C3-B4 -42°; C2-C3-B4-O5 30°; C3-B4-O5-H19 -3°; C3-B4-O6-H20 -177°; O1-C2-C7-C8 -116°; hydrogen bond O5-H···O1 1.96 Å	0.18
3	O1-C2-C3-B4 -43°; C2-C3-B4-O5 29°; C3-B4-O5-H19 -3°; C3-B4-O6-H20 -178°; O1-C2-C7-C8 4°; hydrogen bond O5-H···O1 1.96 Å	0.44

**CC(=O)CC(=O)N(C)Cc1ccco1**

conformer	shape	relative energy (kcal/mol)
1	C1-C2-C4-C5 -48°; C2-C4-C5-O6 102°; C4-C5-N7-C8 11°; C5-N7-C9-C10 -81°; N7-C9-C10-C11 88°	0.00
2	C1-C2-C4-C5 76°; C2-C4-C5-O6 -95°; C4-C5-N7-C8 176°; C5-N7-C9-C10 97°; N7-C9-C10-C11 112°	0.03
3	C1-C2-C4-C5 -66°; C2-C4-C5-O6 97°; C4-C5-N7-C8 9°; C5-N7-C9-C10 -84°; N7-C9-C10-C11 92°	0.08
4	C1-C2-C4-C5 77°; C2-C4-C5-O6 -93°; C4-C5-N7-C8 177°; C5-N7-C9-C10 89°; N7-C9-C10-C11 -12°	0.21
5	C1-C2-C4-C5 66°; C2-C4-C5-O6 -97°; C4-C5-N7-C8 179°; C5-N7-C9-C10 -105°; N7-C9-C10-C11 103°	0.25